**Computed bonds broken and formed (gas phase, 298.15 K, bond dissociation enthalpies in kJ/mol, from a machine-learned potential, ±3 kJ/mol)**

CC(CCc1ccccc1)OC(=O)CBr + chlorine (ClCl) -> hydrogen chloride (Cl) + CC(CCc1ccccc1)OC(=O)C(Cl)Br; broken H-C in CC(CCc1ccccc1)OC(=O)CBr 396.7, Cl-Cl in chlorine (ClCl) 242.0; formed H-Cl in hydrogen chloride (Cl) 431.1, C-Cl in CC(CCc1ccccc1)OC(=O)C(Cl)Br 306.2; ΔH 638.7 - 737.3 = -98.6 kJ/mol